Tautomers, computed (gas phase, 298.15 K, ±0.4 kcal/mol):

tautomer A: tautomer B | ΔH (A to B) (kcal/mol) | ΔG (A to B) (kcal/mol)
CC(C)(C)C1=CCC(=N)O1: CC(C)(C)c1ccc(N)o1 | -1.9 | -2.2
CC(O)=C1CCN(O)C1: CC(=O)C1CCN(O)C1 | -9.8 | -10.1
C=C(O)C1CCN(O)C1: CC(=O)C1CCN(O)C1 | -9.3 | -11.0